Conformers of O=C(N[C@@H]1CCC[C@@H]2CCC[C@@H]21)c1ccoc1, computed (isolated molecules, atoms numbered as in the SMILES, hydrogens last, from a machine-learned potential, ±0.1 kcal/mol)

conformer: shape, energy above the lowest (kcal/mol)
1: O1-C2-N3-C4 -6°; C2-N3-C4-C5 -77°; O1-C2-C13-C14 -174°; N3 on C4 equatorial; C9 on C8 equatorial; C11 on C12 axial, 0.00
2: O1-C2-N3-C4 6°; C2-N3-C4-C5 -158°; O1-C2-C13-C14 176°; N3 on C4 equatorial; C9 on C8 equatorial; C11 on C12 axial, 0.02
3: O1-C2-N3-C4 -5°; C2-N3-C4-C5 -81°; O1-C2-C13-C14 12°; N3 on C4 equatorial; C9 on C8 equatorial; C11 on C12 axial, 0.40
4: O1-C2-N3-C4 6°; C2-N3-C4-C5 -154°; O1-C2-C13-C14 -14°; N3 on C4 equatorial; C9 on C8 equatorial; C11 on C12 axial, 0.42